Conformers of OCC[C@H]1C[C@H]2[C@@H](C1)SCC[C@H]2C(F)(F)F (calculated, gas phase, atoms numbered as in the SMILES, hydrogens last, machine-learned potential, ±0.1 kcal/mol)

conformer,shape,energy above the lowest (kcal/mol)
1,H17-O1-C2-C3 -178°; O1-C2-C3-C4 62°; C2-C3-C4-C5 67°; C11-C12-C13-F14 178°; C5 on C6 axial; C8 on C7 equatorial; C13 on C12 equatorial,0.00
2,H17-O1-C2-C3 -180°; O1-C2-C3-C4 -61°; C2-C3-C4-C5 -180°; C11-C12-C13-F14 -63°; C5 on C6 axial; C8 on C7 equatorial; C13 on C12 equatorial,0.03
3,H17-O1-C2-C3 177°; O1-C2-C3-C4 180°; C2-C3-C4-C5 69°; C11-C12-C13-F14 -63°; C5 on C6 axial; C8 on C7 equatorial; C13 on C12 equatorial,0.23
4,H17-O1-C2-C3 60°; O1-C2-C3-C4 179°; C2-C3-C4-C5 177°; C11-C12-C13-F14 178°; C5 on C6 axial; C8 on C7 equatorial; C13 on C12 equatorial,0.31
5,H17-O1-C2-C3 67°; O1-C2-C3-C4 -64°; C2-C3-C4-C5 179°; C11-C12-C13-F14 -62°; C5 on C6 axial; C8 on C7 equatorial; C13 on C12 equatorial,0.33